Calculated geometry (gas phase, Å, at the energy minimum)

**COc1c[nH]c(Oc2ccccc2)n1, C10H10N2O2**

Rotational constants (GHz): 1.476, 0.397, 0.335

24
C10H10N2O2
N 0.0092 1.2539 0.5854
H 1.1428 -1.0388 0.3503
H 2.1428 -2.5321 -1.3433
C -0.8543 -1.3422 -0.3746
H -1.7379 -3.2861 -2.9868
H -0.6101 2.5426 3.5844
C 0.5195 -1.5393 -0.3734
C 0.2398 2.2119 1.5427
C 1.7672 3.2256 0.0968
C -1.6722 -1.9636 -1.3064
O 1.1249 3.2101 1.3659
C -1.1040 -2.7999 -2.2592
C -0.5228 2.0127 2.6570
O -1.5109 -0.5882 0.5860
C 1.0737 -2.3755 -1.3362
C 0.2709 -3.0072 -2.2794
H 2.3466 2.3169 -0.0569
C -0.8873 0.4733 1.1300
H -2.7372 -1.7862 -1.2728
N -1.2482 0.8587 2.3650
H 2.4220 4.0903 0.1132
H -1.9267 0.3994 2.9424
H 1.0391 3.3175 -0.7072
H 0.7134 -3.6539 -3.0229

**COc1c[nH]c([N+](=O)[O-])c1SCC(=O)NCNc1nnon1, C9H11N7O5S**

Rotational constants (GHz): 0.433, 0.214, 0.196

33
C9H11N7O5S
C 1.1340 -2.1179 -0.1404
H -0.1578 2.4530 -0.7530
C 1.1966 -0.1437 -1.2758
N -0.1978 -0.2561 3.4196
N 1.9753 1.2025 0.7658
C -0.6390 0.8948 2.7849
C -0.8177 0.9206 -2.6937
H -0.6760 -3.6101 -1.6388
H 1.7897 -1.2186 1.6789
S 0.9905 1.0247 -2.5592
N -1.0767 2.0806 -0.5556
H 1.0246 -3.1325 0.1936
N -0.5420 1.9427 3.5539
C 1.6330 0.0356 0.0304
O 0.4187 -2.0776 -2.5013
C -1.5037 1.0622 -1.3494
O 1.8967 2.2913 0.2084
H -1.1104 1.7328 -3.3596
H 0.9860 -4.0366 -2.1330
H -1.4468 0.0091 1.1677
H -0.2677 -3.7632 -3.3641
C 0.0990 -3.4556 -2.3917
H -1.1170 -0.0311 -3.1216
C -1.5027 2.0735 0.8223
O -2.3834 0.2898 -1.0024
N 0.1817 0.0877 4.5691
C 0.8860 -1.5260 -1.3670
H -2.5885 2.1359 0.8539
N -1.0326 0.8699 1.4903
H -1.0749 2.9330 1.3293
O 0.0059 1.4355 4.7095
O 2.3087 1.0378 1.9375
N 1.6084 -1.1439 0.6915

**COc1c[nH]cc1C#N, C6H6N2O**

Rotational constants (GHz): 2.247, 1.597, 0.939

15
C6H6N2O
H -1.6651 1.2221 -0.3575
H -0.6736 0.4781 3.2801
H -0.7797 1.6760 1.9682
C 0.0785 -0.0585 0.2050
H 1.0713 -0.7776 -2.8714
O 0.1564 -0.1217 1.5470
C -0.8477 0.6155 2.2191
N -0.4599 0.3442 -1.9027
C -0.8202 0.6051 -0.5953
C 2.0962 -1.5384 -0.2389
H -1.8398 0.2425 1.9568
C 1.0019 -0.7341 -0.6464
N 2.9919 -2.1963 0.0890
C 0.6298 -0.4564 -1.9462
H -0.9399 0.6993 -2.7068

**COc1c[nH]cc1NC[C@H]1[C@H]2C[C@H](B(O)O)[C@H](S(C)(=O)=O)C[C@@H]12, C14H23BN2O5S**

Rotational constants (GHz): 0.406, 0.150, 0.134

46
C14H23BN2O5S
C 3.3137 -0.2744 -1.0220
C -3.9553 -0.1182 -1.7498
S -2.6527 -1.1927 -2.2638
H 0.5612 -0.9318 3.4871
H 0.5510 0.6967 1.0652
H 0.2733 0.6470 -0.8849
H -2.7894 -1.2550 1.3891
H -1.3702 0.4477 -3.9749
C 4.3489 -0.5107 1.5847
H -0.0429 -1.3998 0.3044
H -2.4053 2.0260 -0.8241
C 2.2654 -0.6119 2.4845
H -0.4311 -1.2806 -2.0394
H -1.3972 -2.4452 -0.0700
H 3.0425 -0.8022 4.5617
H 0.2608 3.2427 -3.2380
H -3.1336 1.1676 1.1831
C -1.0892 -1.4047 -0.0022
C -0.7366 0.7209 -1.3064
C -1.1414 -0.7599 -1.3878
H 5.2226 -0.4472 0.9641
C 0.1605 0.4893 2.0578
C 3.0083 -0.4935 1.2744
C 3.1877 -0.6942 3.5017
N 0.8624 -0.6979 2.5516
O 2.4066 -0.3946 0.0565
H -4.0680 -0.1746 -0.6717
O -0.8526 1.2654 -3.8952
O -3.0209 -2.5276 -1.8906
H 0.3766 1.3756 2.6682
H -0.9467 2.3833 0.0402
C -1.5714 1.5561 -0.2990
H 5.2980 -0.6938 3.4605
H -3.7450 0.8935 -2.0819
B -0.4979 1.5745 -2.6287
O -2.4257 -0.9191 -3.6683
O 0.1570 2.7589 -2.4154
H 2.7178 -0.1825 -1.9250
C -2.1583 0.8051 0.8839
H 3.9374 0.6145 -0.9046
H -1.8048 0.2843 2.9844
H 3.9513 -1.1584 -1.0905
C -1.9454 -0.6871 1.0210
H -4.8389 -0.5065 -2.2522
C -1.3232 0.2628 2.0139
N 4.4406 -0.6482 2.9482